**Computed proton affinities (gas phase, 298.15 K, ±2 kJ/mol)**

**FC(F)(F)C1CCCc2nsnc21**

ion formed: atom | proton affinity (kJ/mol)
FC(F)(F)C1CCCc2ns[nH+]c21: N | 857.5
FC(F)(F)C1CCCc2[nH+]snc21: N | 850.3

**C=CCC(N)(O)C#CC**

C=CCC([NH3+])(O)C#CC: N | 929.7

**O=C(O)c1ccc2c([N+](=O)[O-])c[nH]c2c1**

O=[N+]([O-])c1c[nH]c2cc(C(O)=[OH+])ccc12: O | 828.4